# Isomers (computed, isolated molecules, 298.15 K)

## C8H7N3O2S2 (±0.03 eV)

| isomer | enthalpy above the lowest of these (eV) |
| --- | --- |
| O=C(Nc1csc(CO)c1)c1ncns1 | 0.000 |
| O=S(=O)(Nc1ncns1)c1ccccc1 | 0.319 |

## C6H6N2 (±0.008 eV)

| isomer | enthalpy above the lowest of these (eV) |
| --- | --- |
| C#CC/C=N/CC#N | 0.000 |
| C#CC/C=N\CC#N | 0.112 |

## C18H32N2O2S (±0.014 eV)

| isomer | enthalpy above the lowest of these (eV) |
| --- | --- |
| O[C@@H]([C@@H]1SC[C@@H]2CCCC[C@@]23NCCCC[C@H]13)[C@@H]1NCCCO1 | 0.000 |
| O[C@@H]([C@@H]1SC[C@H]2CCCC[C@@]23NCCCC[C@@H]13)[C@H]1NCCCO1 | 0.064 |
| O[C@@H]([C@@H]1SC[C@@H]2CCCC[C@@]23NCCCC[C@H]13)[C@H]1NCCCO1 | 0.148 |

## C6H9ClO2 (±0.008 eV)

| isomer | enthalpy above the lowest of these (eV) |
| --- | --- |
| COC(=O)/C(C)=C/CCl | 0.000 |
| COC(=O)/C(C)=C\CCl | 0.021 |

## C5H5N3O5S (±0.03 eV)

| isomer | enthalpy above the lowest of these (eV) |
| --- | --- |
| NS(=O)(=O)c1ncc(C(=O)O)c(O)n1 | 0.000 |
| NS(=O)(=O)c1c(O)ncnc1C(=O)O | 0.015 |
| O=C(O)SCCc1nc([N+](=O)[O-])no1 | 4.136 |

## C9H15F2N (±0.01 eV)

| isomer | enthalpy above the lowest of these (eV) |
| --- | --- |
| C=C[C@@H](N/C=C/C(F)F)C(C)C | 0.000 |
| C=C[C@@H](N/C=C\C(F)F)C(C)C | 0.043 |

## C12H15N5S (±0.012 eV)

| isomer | enthalpy above the lowest of these (eV) |
| --- | --- |
| Cc1[nH]nnc1S[C@@H]1c2ccccc2C[C@@H]1NN | 0.000 |
| Cc1[nH]nnc1S[C@@H]1c2ccccc2C[C@H]1NN | 0.149 |

## C14H18N2O2S (±0.013 eV)

| isomer | enthalpy above the lowest of these (eV) |
| --- | --- |
| O=C(C[C@@H]1N[C@@H](O)CCS1)[C@H]1CCc2cnccc21 | 0.000 |
| O=C(C[C@@H]1N[C@H](O)CCS1)[C@@H]1CCc2cnccc21 | 0.006 |
| O=C(C[C@@H]1N[C@H](O)CCS1)[C@H]1CCc2cnccc21 | 0.018 |
| O=C(C[C@@H]1N[C@@H](O)CCS1)[C@@H]1CCc2cnccc21 | 0.042 |